Electron affinities of radicals (calculated, isolated molecules, 298.15 K, ±2 kJ/mol)

radical: anion | electron affinity (kJ/mol)
N#CC#CC1=C[N]C=N1: N#CC#Cc1c[n-]cn1 | 351